# Geometry (computed, isolated molecules, Å, at the energy minimum)

28
C12H11F3OS
C 0.5247 -1.8418 0.4362
H 2.3130 -0.0826 -0.1694
C 1.4763 1.6366 0.8203
S -0.0035 3.4887 -1.4341
H 1.5507 -2.1823 0.4748
F -4.0074 -3.0402 0.1838
C -1.0791 -0.0952 0.0560
C 2.1874 2.7274 0.0090
C 1.5901 2.6055 -1.3903
O 1.0033 0.5683 -2.5685
H 2.0685 3.7215 0.4361
H -0.2854 -3.7653 0.9481
F -3.3682 -3.0775 2.2352
C 1.3605 0.4583 -0.1550
H 2.0167 1.3693 1.7254
H 2.2275 2.9621 -2.1940
F -2.5879 -4.5212 0.8445
C -1.8219 -2.3033 0.6428
C 1.2721 1.1221 -1.5342
H -3.1393 -0.6515 0.2615
C -2.9445 -3.2396 0.9718
H 0.4806 1.9716 1.1100
H -1.3052 0.9306 -0.2079
C -0.5056 -2.7373 0.7024
H 3.2566 2.5154 -0.0486
C 0.2518 -0.5158 0.1168
C -2.1117 -0.9806 0.3175
H -0.4200 2.9569 -2.5902
SMILES: O=C1[C@@H](S)CC[C@H]1c1ccc(C(F)(F)F)cc1

24
C7H12F3NO
H 1.6660 -0.0060 1.8570
H -2.8416 -0.2591 2.0819
H -1.9888 0.9417 3.0787
C 0.7096 -0.2079 -1.4598
C 1.5986 0.2217 -0.2948
H 1.5917 1.3126 -0.2306
C 1.1655 0.4079 -2.7568
H 0.7922 -1.2890 -1.6017
H -0.8629 1.2253 -1.1195
H -1.4021 -0.2166 -1.9678
H -1.1999 -1.4313 0.0531
F 1.1004 1.7470 -2.7327
H 1.1595 -1.4591 1.0003
O -0.8190 -0.6204 2.3876
N -1.2207 -0.4171 0.0944
H -0.4771 1.0860 1.2907
C -0.7560 0.1394 -1.1682
C -2.0680 -0.1216 2.8360
H 2.6289 -0.0838 -0.4704
C 1.0804 -0.3691 1.0129
F 0.4121 -0.0004 -3.7882
F 2.4325 0.0833 -3.0470
C -0.3788 -0.0072 1.2113
H -2.3225 -0.6764 3.7336
SMILES: CO[C@H]1CC[C@H](C(F)(F)F)CN1

24
C7H12F3NO
F 1.9159 -1.1361 3.0228
C -0.7256 -0.2911 -1.2847
H 0.7639 -1.7544 -1.7597
F 2.0013 0.8790 2.2657
H 0.0817 2.3977 -2.9436
H -0.4381 -2.2834 -0.5834
C -0.6431 1.7364 -2.4791
C 0.1887 -1.4417 -0.8892
H -1.2133 1.0067 1.7718
O 0.0908 0.6778 -1.8926
F 0.4333 0.3045 3.6271
H 1.7196 -1.9018 0.5630
H -2.1926 -0.3182 0.1248
C 1.1640 -0.1174 2.5834
N -1.4448 0.2975 -0.1648
H -1.4844 -0.6376 -1.9969
C -0.5856 0.6436 0.9605
H -0.3510 -1.3226 1.8087
H 1.7964 -0.2646 -0.0834
C 0.2907 -0.5237 1.4251
H 0.0609 1.4645 0.6479
C 1.1170 -1.0485 0.2538
H -1.2211 2.2802 -1.7329
H -1.3250 1.3533 -3.2442
SMILES: CO[C@H]1CC[C@@H](C(F)(F)F)CN1